Computed conformers of O/N=C(/F)Cc1ccc(C(F)(F)F)cc1 (gas phase, atoms numbered as in the SMILES, hydrogens last, from a machine-learned potential, ±0.4 kJ/mol)

conformer	shape	energy above the lowest (kJ/mol)
1	H16-O1-N2-C3 -178°; N2-C3-C5-C6 -101°; C3-C5-C6-C7 79°; C8-C9-C10-F11 -166°	0.00
2	H16-O1-N2-C3 178°; N2-C3-C5-C6 104°; C3-C5-C6-C7 93°; C8-C9-C10-F11 -92°	0.26
3	H16-O1-N2-C3 -180°; N2-C3-C5-C6 -179°; C3-C5-C6-C7 -92°; C8-C9-C10-F11 155°	7.05